## Isomers, computed (isolated molecules, 298.15 K)

### C14H27NO2S (±0.3 kcal/mol)

isomer: ΔH relative to the lowest isomer listed (kcal/mol)
CC(C)(C)[C@@]12CCCC[C@]1(S(C)(=O)=O)CCCN2: 0.0
CC(C)(C)[C@@]12CCCC[C@@]1(S(C)(=O)=O)CCCN2: 11.5

### C4H8BNO4 (±0.2 kcal/mol)

C/N=C(\CB(O)O)C(=O)O: 0.0
C/N=C(/CB(O)O)C(=O)O: 5.5

### C7H13NO3 (±0.2 kcal/mol)

CN(C)[C@@H](C[C@@H]1CO1)C(=O)O: 0.0
CN(C)[C@@H](C[C@H]1CO1)C(=O)O: 1.3

### C7H11N (±0.18 kcal/mol)

CC/C=C/CCC#N: 0.0
CC/C=C\CCC#N: 0.7

### C6H10F3N (±0.5 kcal/mol)

FC(F)(F)N1CCCCC1: 0.0
FC(F)(F)C1CCNCC1: 0.5
FC(F)(F)[C@@H]1CCCCN1: 1.1
CCC/N=C/CC(F)(F)F: 12.4
CCC/C=N/CC(F)(F)F: 13.2
NCC/C=C/CC(F)(F)F: 14.1
CCC/C(=N\C)C(F)(F)F: 17.6
FC(F)(F)CNCC1CC1: 28.5

### C5H6FNO2 (±0.19 kcal/mol)

O=C1N[C@@H](F)[C@@H]1[C@H]1CO1: 0.0
O=C1N[C@@H](F)[C@@H]1[C@@H]1CO1: 0.8
O=C1N[C@@H](F)[C@H]1[C@@H]1CO1: 1.6
O=C1N[C@@H](F)[C@H]1[C@H]1CO1: 1.6

### C10H15BF2N4O2 (±0.3 kcal/mol)

NN[C@@H]1NC[C@H](C(F)F)c2c(cccc2B(O)O)N1: 0.0
NN[C@@H]1NC[C@@H](C(F)F)c2c(cccc2B(O)O)N1: 2.2

### C9H19O2PSi (±0.2 kcal/mol)

CP(C)[C@@H]1C(=O)OC[C@H]1[Si](C)(C)C: 0.0
CP(C)[C@@H]1C(=O)OC[C@@H]1[Si](C)(C)C: 0.5